Effects of one substituent (calculated, gas phase, 298.15 K, from a machine-learned potential, ±0.02 eV)

Bond dissociation enthalpy:

| substituent | molecule | product | bond dissociation enthalpy (eV) |
| --- | --- | --- | --- |
| cyano | N#CCCCCN | [CH2]C#N + [CH2]CCN | 3.647 |
| carboxy | NCCCCC(=O)O | [CH2]CCN + [CH2]C(=O)O | 3.740 |
| tert-butyl | CC(C)(C)CCCCN | [CH2]C(C)(C)C + [CH2]CCN | 3.831 |
| hydroxy | NCCCCO | [CH2]CCN + [CH2]O | 3.875 |
| acetoxy | CC(=O)OCCCCN | [CH2]OC(C)=O + [CH2]CCN | 3.884 |
| 2-hydroxyethyl | NCCCCCCO | [CH2]CCN + [CH2]CCO | 3.950 |
| methylsulfonyl | CS(=O)(=O)CCCCN | [CH2]S(C)(=O)=O + [CH2]CCN | 4.044 |
| sulfooxy | NCCCCOS(=O)(=O)O | [CH2]CCN + [CH2]OS(=O)(=O)O | 4.380 |

Proton affinity:

| substituent | molecule | product | proton affinity (eV) |
| --- | --- | --- | --- |
| cyano | N#Cc1cccnc1C#N | N#Cc1ccc[nH+]c1C#N | 8.557 |
| trifluoromethyl | N#Cc1ncccc1C(F)(F)F | N#Cc1[nH+]cccc1C(F)(F)F | 8.720 |
| H | N#Cc1ccccn1 | N#Cc1cccc[nH+]1 | 9.031 |
| ethynyl | C#Cc1cccnc1C#N | C#Cc1ccc[nH+]c1C#N | 9.033 |
| acetamido | CC(=O)Nc1cccnc1C#N | CC(=O)Nc1ccc[nH+]c1C#N | 9.183 |
| hydroxymethyl | N#Cc1ncccc1CO | N#Cc1[nH+]cccc1CO | 9.206 |
| methylthio | CSc1cccnc1C#N | CSc1ccc[nH+]c1C#N | 9.270 |
| aminomethyl | N#Cc1ncccc1CN | N#Cc1[nH+]cccc1CN | 9.298 |